**Isomers, computed (isolated molecules, 298.15 K)**

C2H8O2SSi (±1.2 kJ/mol)

| isomer | ΔH relative to the lowest isomer listed (kJ/mol) |
| --- | --- |
| CO[SiH2]OCS | 0.0 |
| OCCO[SiH2]S | 16.3 |
| C[S@@](=O)C[SiH2]O | 80.1 |
| CO[SiH2][S@@](C)=O | 160.7 |
| C[SiH2]S(C)(=O)=O | 181.8 |
| C[S@@](=O)CO[SiH3] | 184.5 |
| OC(O)([SiH3])CS | 190.3 |
| CS(=O)(=O)C[SiH3] | 200.3 |

C8H12OSi (±0.8 kJ/mol)

| isomer | ΔH relative to the lowest isomer listed (kJ/mol) |
| --- | --- |
| CC(=O)/C=C/C=C/C=C/[SiH3] | 0.0 |
| CC(=O)/C=C/C=C/C=C\[SiH3] | 6.3 |
| CC(=O)/C=C/C=C\C=C\[SiH3] | 7.1 |
| CC(=O)/C=C/C=C\C=C/[SiH3] | 14.5 |

C6H13FSi (±0.8 kJ/mol)

| isomer | ΔH relative to the lowest isomer listed (kJ/mol) |
| --- | --- |
| FC[C@@H]1CC[C@H]([SiH3])C1 | 0.0 |
| FC[C@@H]1CC[C@@H]([SiH3])C1 | 0.4 |

C9H8F3NO (±1 kJ/mol)

| isomer | ΔH relative to the lowest isomer listed (kJ/mol) |
| --- | --- |
| Cc1cccc(C(F)(F)F)c1/C=N/O | 0.0 |
| Cc1cccc(C(F)(F)F)c1/C=N\O | 3.0 |

C4H3NO3S (±1.7 kJ/mol)

| isomer | ΔH relative to the lowest isomer listed (kJ/mol) |
| --- | --- |
| O=C(O)c1csc(O)n1 | 0.0 |
| O=C(O)c1cc(S)no1 | 160.2 |
| O=[N+]([O-])c1cocc1S | 406.3 |

C12H14FN4O2PS (±1.3 kJ/mol)

| isomer | ΔH relative to the lowest isomer listed (kJ/mol) |
| --- | --- |
| CP(C)c1nncn1/C(=N\c1ccc(F)cc1)S(C)(=O)=O | 0.0 |
| CP(C)c1nncn1/C(=N/c1ccc(F)cc1)S(C)(=O)=O | 14.6 |

C12H13BFN3O4 (±1.3 kJ/mol)

| isomer | ΔH relative to the lowest isomer listed (kJ/mol) |
| --- | --- |
| N#Cc1nccc(C(=O)O[C@@H]2C[C@@H](F)C[C@H](B(O)O)C2)n1 | 0.0 |
| N#Cc1nccc(C(=O)O[C@@H]2C[C@H](F)C[C@@H](B(O)O)C2)n1 | 3.5 |
| N#Cc1nccc(C(=O)O[C@@H]2C[C@@H](F)C[C@@H](B(O)O)C2)n1 | 3.9 |
| N#Cc1nccc(C(=O)O[C@@H]2C[C@H](F)C[C@H](B(O)O)C2)n1 | 14.5 |

C10H12O2 (±0.9 kJ/mol)

| isomer | ΔH relative to the lowest isomer listed (kJ/mol) |
| --- | --- |
| C/C(=C/CO)Oc1ccccc1 | 0.0 |
| C/C(=C\CO)Oc1ccccc1 | 2.2 |